Electron affinities of radicals (calculated, isolated molecules, 298.15 K, machine-learned potential, ±2 kJ/mol)

radical	anion	electron affinity (kJ/mol)
[NH]Cc1csc(N)n1	[NH-]Cc1csc(N)n1	82
[NH]Cc1csc(Cc2ccccc2)n1	[NH-]Cc1csc(Cc2ccccc2)n1	92
[NH]Cc1csc(Cl)n1	[NH-]Cc1csc(Cl)n1	104
[NH]Cc1csc(CO)n1	[NH-]Cc1csc(CO)n1	107
[NH]Cc1csc(C(=O)O)n1	[NH-]Cc1csc(C(=O)O)n1	140
[NH]c1nc(CN)cs1	[NH-]c1nc(CN)cs1	211
NCc1csc(C[O])n1	NCc1csc(C[O-])n1	248
[NH]C(=O)c1nccs1	[NH-]C(=O)c1nccs1	314
[NH]C(=O)c1nc(F)cs1	[NH-]C(=O)c1nc(F)cs1	336
[NH]C(=O)c1nc([N+](=O)[O-])cs1	[NH-]C(=O)c1nc([N+](=O)[O-])cs1	368
NCc1csc(C([O])=O)n1	NCc1csc(C(=O)[O-])n1	388